# Electron affinities of radicals (computed, gas phase, 298.15 K, ±0.5 kcal/mol)

| radical | anion | electron affinity (kcal/mol) |
| --- | --- | --- |
| [CH2]S(=O)(=O)OCCBr | [CH2-]S(=O)(=O)OCCBr | 63.2 |